# Calculated reaction enthalpies from bond strengths (gas phase, 298.15 K, bond dissociation enthalpies in kJ/mol, ±2 kJ/mol)

OCC1CCCC1CO + ammonia, N → NCC1CCCC1CO + water, O: ΔH -18.1 kJ/mol
  broken: C-O in OCC1CCCC1CO 404.8, N-H in ammonia, N 448.6
  formed: C-N in NCC1CCCC1CO 375.1, O-H in water, O 496.4

OCC1CCCC1S + chlorine, ClCl → OCCl + SC1CCCC1Cl: ΔH -99.8 kJ/mol
  broken: C-C in OCC1CCCC1S 352.5, Cl-Cl in chlorine, ClCl 242.0
  formed: C-Cl in OCCl 348.1, C-Cl in SC1CCCC1Cl 346.2

SC1CCCC1Cl + chloromethane, CCl → methanethiol, CS + ClC1CCCC1Cl: ΔH -6.2 kJ/mol
  broken: S-C in SC1CCCC1Cl 295.7, C-Cl in chloromethane, CCl 349.7
  formed: S-C in methanethiol, CS 311.1, C-Cl in ClC1CCCC1Cl 340.5